Torsional profiles of [C-]#[N+]CS(C)(=O)=O (calculated, isolated molecules, the rest relaxed at each angle, atoms numbered as in the SMILES, hydrogens last, from a machine-learned potential, ±0.004 eV):

N2-C3-S4-C5 angle (degrees)  torsional energy (eV)
-120                         0.196
-60                          0.000
0                            0.124
60                           0.000
120                          0.196
180                          0.136